**Acidities (computed, gas phase, 298.15 K, from a machine-learned potential, ±2 kJ/mol)**

**COC(=O)N(F)C(=O)O**

ion formed            atom  deprotonation enthalpy (kJ/mol)
COC(=O)N(F)C(=O)[O-]  O     1368.8

**COC(=O)N(OC(C)=O)C(=O)O**

ion formed                    atom  deprotonation enthalpy (kJ/mol)
COC(=O)N(OC(C)=O)C(=O)[O-]    O     1381.5
[CH2-]C(=O)ON(C(=O)O)C(=O)OC  C     1519.0

**COC(=O)N(OC(F)(F)F)C(=O)O**

ion formed                    atom  deprotonation enthalpy (kJ/mol)
COC(=O)N(OC(F)(F)F)C(=O)[O-]  O     1359.2

**COC(=O)N(Oc1ccccc1)C(=O)O**

ion formed                    atom  deprotonation enthalpy (kJ/mol)
COC(=O)N(Oc1ccccc1)C(=O)[O-]  O     1389.3

**COC(=O)N(S)C(=O)O**

ion formed            atom  deprotonation enthalpy (kJ/mol)
COC(=O)N([S-])C(=O)O  S     1373.4
COC(=O)N(S)C(=O)[O-]  O     1388.4

**COCN(C(=O)O)[N+](=O)[O-]**

ion formed                   atom  deprotonation enthalpy (kJ/mol)
COCN(C(=O)[O-])[N+](=O)[O-]  O     1353.1

**COCN(Cc1ccccc1)C(=O)O**

ion formed                atom  deprotonation enthalpy (kJ/mol)
COCN(Cc1ccccc1)C(=O)[O-]  O     1411.4

**CON(CC(=O)O)C(=O)O**

ion formed             atom  deprotonation enthalpy (kJ/mol)
CON(CC(=O)O)C(=O)[O-]  O     1335.8
CON(CC(=O)[O-])C(=O)O  O     1398.8